Conformers of CCOCc1ncc(C(=O)OC)cc1/C=N/O (computed, isolated molecules, atoms numbered as in the SMILES, hydrogens last, ±0.004 eV):

conformer: shape, relative energy (eV)
1: C1-C2-O3-C4 180°; C2-O3-C4-C5 -69°; O3-C4-C5-N6 121°; C7-C8-C9-O10 1°; C8-C9-O11-C12 180°, 0.000
2: C1-C2-O3-C4 -179°; C2-O3-C4-C5 -68°; O3-C4-C5-N6 123°; C7-C8-C9-O10 180°; C8-C9-O11-C12 180°, 0.001
3: C1-C2-O3-C4 -179°; C2-O3-C4-C5 180°; O3-C4-C5-N6 118°; C7-C8-C9-O10 -1°; C8-C9-O11-C12 180°, 0.027
4: C1-C2-O3-C4 -62°; C2-O3-C4-C5 -59°; O3-C4-C5-N6 119°; C7-C8-C9-O10 -179°; C8-C9-O11-C12 -180°, 0.043
5: C1-C2-O3-C4 -78°; C2-O3-C4-C5 178°; O3-C4-C5-N6 -118°; C7-C8-C9-O10 -180°; C8-C9-O11-C12 -180°, 0.082